## Tautomers (calculated, isolated molecules, 298.15 K, ±0.016 eV)

tautomer A,tautomer B,ΔH (A to B) (eV),ΔG (A to B) (eV),B at equilibrium (%)
CN(CO)C(=O)CC#N,CN(CO)C(O)=CC#N,0.578,0.568,<1
CN(CO)C(=O)CCN,CN(CO)C(O)=CCN,0.835,0.862,<1
CN(CO)C(=O)CCl,CN(CO)C(O)=CCl,0.846,0.865,<1
CN(CO)C(=O)CN,CN(CO)C(O)=CN,0.997,1.025,<1
CN(CO)C(=O)CN,CN(CO)C(O)C=N,0.863,0.894,<1
CN(CO)C(=O)CO,CN(CO)C(O)=CO,1.071,1.077,<1
CN(CO)C(=O)CO,CN(CO)C(O)C=O,0.722,0.749,<1
CN(CO)C(=O)CS,CN(CO)C(O)C=S,1.214,1.232,<1
CN(CO)C(=O)CS,CN(CO)C(O)=CS,0.750,0.763,<1